A molecule relaxed and distorted, calculated positions (Å). Atoms in the order of the SMILES, hydrogens last

## C=C[C@H](NC(C)=O)OC(=O)CC(=O)O

13.7 kcal/mol higher:
atom  x (Å)   y (Å)   z (Å)
C1    -3.021  -0.404  -0.601
C2    -1.923  0.015   -1.237
C3    -0.567  -0.616  -1.060
N4    -0.394  -1.360  0.121
C5    0.314   -2.550  0.101
C6    0.410   -3.193  1.480
O7    0.742   -3.004  -0.894
O8    0.502   0.442   -1.200
C9    0.610   1.312   -0.230
O10   -0.110  1.383   0.760
C11   1.649   2.250   -0.577
C12   1.907   3.469   0.418
O13   2.700   4.255   0.209
O14   1.118   3.501   1.547
H15   -2.975  -1.240  0.123
H16   -3.983  0.046   -0.801
H17   -1.978  0.845   -1.952
H18   -0.314  -1.272  -1.933
H19   -0.656  -0.957  1.010
H20   1.313   -3.789  1.513
H21   0.452   -2.487  2.302
H22   -0.470  -3.881  1.590
H23   1.477   2.774   -1.497
H24   2.647   1.787   -0.659
H25   0.531   2.762   1.516

Relaxed:
atom  x (Å)   y (Å)   z (Å)
C1    -3.004  -0.407  -0.586
C2    -1.911  0.014   -1.214
C3    -0.557  -0.613  -1.066
N4    -0.392  -1.371  0.116
C5    0.305   -2.557  0.117
C6    0.412   -3.220  1.465
O7    0.755   -3.044  -0.898
O8    0.475   0.424   -1.214
C9    0.575   1.326   -0.250
O10   -0.119  1.329   0.750
C11   1.659   2.323   -0.554
C12   1.891   3.471   0.424
O13   2.717   4.305   0.178
O14   1.161   3.499   1.537
H15   -2.971  -1.228  0.116
H16   -3.960  0.057   -0.773
H17   -1.961  0.824   -1.931
H18   -0.329  -1.268  -1.902
H19   -0.653  -0.941  0.986
H20   1.313   -3.824  1.486
H21   0.426   -2.501  2.280
H22   -0.447  -3.877  1.599
H23   1.471   2.757   -1.535
H24   2.600   1.781   -0.652
H25   0.540   2.745   1.524